Relaxed molecules: calculated positions (Å); atoms in no particular order

atom  x (Å)   y (Å)   z (Å)
C1    -0.751  0.298   0.385
C2    1.020   -0.470  -1.868
H3    0.844   -0.512  3.056
C4    -0.297  0.198   -2.017
C5    -0.489  0.113   1.551
H6    -2.033  1.009   -1.177
H7    1.062   -1.408  -2.415
H8    -0.215  0.822   3.514
C9    -0.163  -0.110  2.954
H10   1.267   -0.638  -0.825
H11   -0.624  0.425   -3.022
C12   -1.083  0.531   -0.981
Cl13  2.321   0.556   -2.561
H14   -0.859  -0.816  3.404

Bonds of each atom but hydrogen, with their lengths:
C1: C5 1.209, C12 1.425
C2: C4 1.484, H7 1.087, H10 1.085, Cl13 1.796
C4: C2 1.484, H11 1.081, C12 1.342
C5: C1 1.209, C9 1.458
C9: H3 1.089, C5 1.458, H8 1.089, H14 1.089
C12: C1 1.425, C4 1.342, H6 1.081
Cl13: C2 1.796

Double bond: C4=C12
Triple bond: C1#C5

C12=C4 Z: C1 and C2 on the same side

SMILES: CC#C/C=C\CCl

Atoms in the order of the SMILES: C9, C5, C1, C12, C4, C2, Cl13

atom  x (Å)   y (Å)   z (Å)
C1    1.030   1.397   1.609
C2    0.126   -2.100  0.567
C3    0.254   0.690   -0.789
H4    2.053   0.596   -2.881
H5    -1.007  -0.860  -1.584
C6    0.264   1.395   -2.111
H7    0.302   -2.623  -0.370
C8    0.285   1.699   0.338
H9    1.157   0.075   -0.720
H10   -2.728  -2.990  -0.492
Si11  -2.630  -2.057  0.651
H12   1.535   0.444   1.669
H13   -1.873  0.399   -0.725
C14   1.209   1.254   -3.039
H15   1.662   -3.147  1.560
H16   1.528   3.454   0.917
C17   1.570   2.411   0.640
C18   -1.002  -1.116  0.557
C19   0.886   -2.399  1.622
H20   2.431   2.133   0.049
H21   -0.620  2.287   0.442
H22   -2.711  -2.824  1.908
H23   -3.762  -1.108  0.582
H24   0.619   1.757   2.541
H25   0.744   -1.904  2.574
H26   -0.571  2.065   -2.300
H27   -0.943  -0.494  1.455
C28   -0.975  -0.225  -0.693
H29   1.165   1.791   -3.976

Bonds of each atom but hydrogen, with their lengths:
C1: C8 1.504, H12 1.080, C17 1.503, H24 1.080
C2: H7 1.087, C18 1.497, C19 1.334
C3: C6 1.498, C8 1.513, H9 1.095, C28 1.535
C6: C3 1.498, C14 1.332, H26 1.087
C8: C1 1.504, C3 1.513, C17 1.500, H21 1.084
Si11: H10 1.479, C18 1.883, H22 1.475, H23 1.479
C14: H4 1.082, C6 1.332, H29 1.081
C17: C1 1.503, C8 1.500, H16 1.080, H20 1.081
C18: C2 1.497, Si11 1.883, H27 1.094, C28 1.535
C19: C2 1.334, H15 1.080, H25 1.082
C28: C3 1.535, H5 1.095, H13 1.094, C18 1.535

Double bonds: C2=C19, C6=C14

C18 [C@H]: H27, Si11, C28 anticlockwise seen from C2
C3 [C@@H]: H9, C6, C8 clockwise seen from C28

SMILES: C=C[C@H]([SiH3])C[C@@H](C=C)C1CC1

Atoms in the order of the SMILES: C19, C2, C18, Si11, C28, C3, C6, C14, C8, C17, C1